# Bond lengths and angles, computed (isolated molecules, atoms numbered as in the SMILES, hydrogens last)

## O=[N+]([O-])c1ccc(Cl)c2c(CO)ccnc12

bond: length (Å)
O1=N2: 1.219
N2-O3: 1.219
N2-C4: 1.464
C4:C5: 1.360
C5:C6: 1.403
C6:C7: 1.373
C7-Cl8: 1.736
C7:C9: 1.427
C9:C10: 1.435
C10-C11: 1.509
C11-O12: 1.417
C10:C13: 1.372
C13:C14: 1.408
C14:N15: 1.308
N15:C16: 1.357
C16:C4: 1.412
C16:C9: 1.428

angle: value (degrees)
O1-N2-O3: 126.2
O1-N2-C4: 116.8
O3-N2-C4: 116.9
N2-C4-C5: 119.3
N2-C4-C16: 117.5
C5-C4-C16: 123.2
C4-C5-C6: 118.1
C5-C6-C7: 120.8
C6-C7-Cl8: 115.1
C6-C7-C9: 122.4
Cl8-C7-C9: 122.5
C7-C9-C10: 127.7
C7-C9-C16: 116.1
C10-C9-C16: 116.1

## CSc1nc([Si](C)(C)C)cnc1CO

bond: length (Å)
C1-S2: 1.797
S2-C3: 1.753
C3:N4: 1.320
N4:C5: 1.360
C5-Si6: 1.884
Si6-C7: 1.866
Si6-C8: 1.864
Si6-C9: 1.864
C5:C10: 1.385
C10:N11: 1.346
N11:C12: 1.318
C12-C13: 1.505
C13-O14: 1.401
C12:C3: 1.416

angle: value (degrees)
C1-S2-C3: 100.3
S2-C3-N4: 120.1
S2-C3-C12: 118.1
N4-C3-C12: 121.8
C3-N4-C5: 117.8
N4-C5-Si6: 115.2
N4-C5-C10: 119.7
Si6-C5-C10: 125.1
C5-Si6-C7: 109.0
C5-Si6-C8: 107.7
C5-Si6-C9: 107.7
C7-Si6-C8: 111.0
C7-Si6-C9: 111.0
C8-Si6-C9: 110.3